Conformers, calculated (isolated molecules, atoms numbered as in the SMILES, hydrogens last, ±0.4 kJ/mol):

**CC#CNC(=S)NOC(C)=O**

conformer	shape	relative energy (kJ/mol)
1	C3-N4-C5-S6 -177°; N4-C5-N7-O8 -168°; C5-N7-O8-C9 78°; N7-O8-C9-C10 -171°	0.00
2	C3-N4-C5-S6 -177°; N4-C5-N7-O8 -168°; C5-N7-O8-C9 78°; N7-O8-C9-C10 -171°	0.00
3	C3-N4-C5-S6 0°; N4-C5-N7-O8 -25°; C5-N7-O8-C9 -118°; N7-O8-C9-C10 179°; hydrogen bond N7-H···O11 2.04 Å	2.51
4	C3-N4-C5-S6 0°; N4-C5-N7-O8 25°; C5-N7-O8-C9 121°; N7-O8-C9-C10 178°; hydrogen bond N7-H···O11 2.04 Å	2.76
5	C3-N4-C5-S6 160°; N4-C5-N7-O8 -39°; C5-N7-O8-C9 -121°; N7-O8-C9-C10 -178°; hydrogen bond N7-H···O11 2.02 Å	11.85

**CC#CNC(=S)NS**

conformer	shape	relative energy (kJ/mol)
1	C3-N4-C5-S6 1°; N4-C5-N7-S8 0°; C5-N7-S8-H14 -88°	0.00
2	C3-N4-C5-S6 -180°; N4-C5-N7-S8 -179°; C5-N7-S8-H14 0°	5.38
3	C3-N4-C5-S6 -180°; N4-C5-N7-S8 180°; C5-N7-S8-H14 1°	5.47
4	C3-N4-C5-S6 153°; N4-C5-N7-S8 -42°; C5-N7-S8-H14 105°	12.59
5	C3-N4-C5-S6 -3°; N4-C5-N7-S8 177°; C5-N7-S8-H14 62°	21.15

**CC#CNC(=S)Nc1ccc(F)cc1**

conformer	shape	relative energy (kJ/mol)
1	C3-N4-C5-S6 179°; N4-C5-N7-C8 178°; C5-N7-C8-C9 -167°	0.00
2	C3-N4-C5-S6 157°; N4-C5-N7-C8 -30°; C5-N7-C8-C9 -38°	11.32
3	C3-N4-C5-S6 1°; N4-C5-N7-C8 5°; C5-N7-C8-C9 -124°	14.31
4	C3-N4-C5-S6 -2°; N4-C5-N7-C8 -178°; C5-N7-C8-C9 -53°	25.28

**CC#CNC(=S)Nc1ccc(N)cc1**

conformer	shape	relative energy (kJ/mol)
1	C3-N4-C5-S6 -180°; N4-C5-N7-C8 180°; C5-N7-C8-C9 3°; C10-C11-N12-H22 154°	0.00
2	C3-N4-C5-S6 -158°; N4-C5-N7-C8 27°; C5-N7-C8-C9 -137°; C10-C11-N12-H22 -156°	8.34
3	C3-N4-C5-S6 1°; N4-C5-N7-C8 2°; C5-N7-C8-C9 -110°; C10-C11-N12-H22 158°	9.11
4	C3-N4-C5-S6 -1°; N4-C5-N7-C8 -4°; C5-N7-C8-C9 -68°; C10-C11-N12-H22 25°	9.27
5	C3-N4-C5-S6 -2°; N4-C5-N7-C8 -179°; C5-N7-C8-C9 128°; C10-C11-N12-H22 157°	25.49